Calculated bond dissociation enthalpies (gas phase, 298.15 K, ±3 kJ/mol)

Cc1cc(B(O)O)co1:

bond	radicals formed	bond dissociation enthalpy (kJ/mol)
B-O	Cc1cc([B]O)co1 + [OH] (hydroxyl radical)	609.3
C-B	Cc1c[c]co1 + O[B]O	522.2
C-H	Cc1[c]c(B(O)O)co1 + [H] (hydrogen atom)	501.3
C-H	Cc1cc(B(O)O)[c]o1 + [H] (hydrogen atom)	499.0
O-H	Cc1cc(B([O])O)co1 + [H] (hydrogen atom)	474.3
C-C	[CH3] (methyl radical) + OB(O)c1c[c]oc1	464.1
C-H	[CH2]c1cc(B(O)O)co1 + [H] (hydrogen atom)	356.2

Cc1cc(Br)nnc1CC(=O)c1cccc(C(C)(C)C)c1:

bond	radicals formed	bond dissociation enthalpy (kJ/mol)
C-H	Cc1cc(Br)nnc1CC(=O)c1[c]ccc(C(C)(C)C)c1 + [H] (hydrogen atom)	474.6
C-H	Cc1[c]c(Br)nnc1CC(=O)c1cccc(C(C)(C)C)c1 + [H] (hydrogen atom)	472.1
C-H	Cc1cc(Br)nnc1CC(=O)c1c[c]cc(C(C)(C)C)c1 + [H] (hydrogen atom)	469.9
C-H	Cc1cc(Br)nnc1CC(=O)c1cc[c]c(C(C)(C)C)c1 + [H] (hydrogen atom)	466.2
C-H	Cc1cc(Br)nnc1CC(=O)c1[c]c(C(C)(C)C)ccc1 + [H] (hydrogen atom)	462.7
C-C	[CH3] (methyl radical) + CC(C)(C)c1cccc(C(=O)Cc2[c]cc(Br)nn2)c1	438.7
C-H	[CH2]C(C)(C)c1cccc(C(=O)Cc2nnc(Br)cc2C)c1 + [H] (hydrogen atom)	428.4
C-C	Cc1cc(Br)nnc1C[C]=O + CC(C)(C)c1c[c]ccc1	422.0
C-C	Cc1cc(Br)nnc1CC(=O)c1c[c]ccc1 + C[C](C)C (tert-butyl radical)	418.4
C-C	Cc1[c]nnc(Br)c1 + [CH2]C(=O)c1cccc(C(C)(C)C)c1	409.8
C-H	Cc1cc(Br)nnc1[CH]C(=O)c1cccc(C(C)(C)C)c1 + [H] (hydrogen atom)	384.7
C-H	[CH2]c1cc(Br)nnc1CC(=O)c1cccc(C(C)(C)C)c1 + [H] (hydrogen atom)	379.9
C-Br	Cc1c[c]nnc1CC(=O)c1cccc(C(C)(C)C)c1 + [Br] (bromine atom)	327.0
C-C	C[C](C)c1cccc(C(=O)Cc2nnc(Br)cc2C)c1 + [CH3] (methyl radical)	324.0
C-C	[CH2]c1nnc(Br)cc1C + CC(C)(C)c1cccc([C]=O)c1	316.5

Cc1cc(C#N)co1:

bond	radicals formed	bond dissociation enthalpy (kJ/mol)
C-C	Cc1c[c]co1 + [C]#N	588.9
C-H	Cc1[c]c(C#N)co1 + [H] (hydrogen atom)	508.6
C-H	Cc1cc(C#N)[c]o1 + [H] (hydrogen atom)	506.7
C-C	[CH3] (methyl radical) + N#Cc1c[c]oc1	479.9
C-H	[CH2]c1cc(C#N)co1 + [H] (hydrogen atom)	369.6

Cc1cc(C(=O)O)co1:

bond	radicals formed	bond dissociation enthalpy (kJ/mol)
C-H	Cc1[c]c(C(=O)O)co1 + [H] (hydrogen atom)	508.5
C-H	Cc1cc(C(=O)O)[c]o1 + [H] (hydrogen atom)	504.8
C-C	Cc1c[c]co1 + O=[C]O	478.2
C-C	[CH3] (methyl radical) + O=C(O)c1c[c]oc1	477.5
O-H	Cc1cc(C([O])=O)co1 + [H] (hydrogen atom)	461.3
C-O	Cc1cc([C]=O)co1 + [OH] (hydroxyl radical)	457.0
C-H	[CH2]c1cc(C(=O)O)co1 + [H] (hydrogen atom)	368.7

Cc1cc(C(C)c2ccc3cocc3c2)cc(P(C)C)c1:

bond	radicals formed	bond dissociation enthalpy (kJ/mol)
C-H	Cc1cc(C(C)c2ccc3co[c]c3c2)cc(P(C)C)c1 + [H] (hydrogen atom)	502.0
C-H	Cc1cc(C(C)c2ccc3[c]occ3c2)cc(P(C)C)c1 + [H] (hydrogen atom)	501.4
C-H	Cc1cc(C(C)c2c[c]c3cocc3c2)cc(P(C)C)c1 + [H] (hydrogen atom)	472.2
C-H	Cc1cc(C(C)c2[c]cc3cocc3c2)cc(P(C)C)c1 + [H] (hydrogen atom)	471.6
C-H	Cc1cc(C(C)c2[c]c3cocc3cc2)cc(P(C)C)c1 + [H] (hydrogen atom)	470.5
C-H	Cc1[c]c(C(C)c2ccc3cocc3c2)cc(P(C)C)c1 + [H] (hydrogen atom)	469.5
C-H	Cc1[c]c(P(C)C)cc(C(C)c2ccc3cocc3c2)c1 + [H] (hydrogen atom)	468.2
C-H	Cc1cc(C(C)c2ccc3cocc3c2)[c]c(P(C)C)c1 + [H] (hydrogen atom)	465.4
C-C	[CH3] (methyl radical) + CC(c1c[c]cc(P(C)C)c1)c1ccc2cocc2c1	430.5
C-H	[CH2]C(c1cc(C)cc(P(C)C)c1)c1ccc2cocc2c1 + [H] (hydrogen atom)	427.7
C-H	[CH2]P(C)c1cc(C)cc(C(C)c2ccc3cocc3c2)c1 + [H] (hydrogen atom)	405.9
C-C	C[CH]c1cc(C)cc(P(C)C)c1 + [c]1ccc2cocc2c1	379.7
C-H	[CH2]c1cc(C(C)c2ccc3cocc3c2)cc(P(C)C)c1 + [H] (hydrogen atom)	377.3
C-C	Cc1c[c]cc(P(C)C)c1 + C[CH]c1ccc2cocc2c1	364.2
C-P	Cc1c[c]cc(C(C)c2ccc3cocc3c2)c1 + C[P]C	357.1
C-H	C[C](c1cc(C)cc(P(C)C)c1)c1ccc2cocc2c1 + [H] (hydrogen atom)	344.1
C-C	Cc1cc([CH]c2ccc3cocc3c2)cc(P(C)C)c1 + [CH3] (methyl radical)	296.5
C-P	C[P]c1cc(C)cc(C(C)c2ccc3cocc3c2)c1 + [CH3] (methyl radical)	293.3

Cc1cc(C(F)(F)C(N)=O)c(C)nc1F:

bond	radicals formed	bond dissociation enthalpy (kJ/mol)
C-F	Cc1[c]nc(C)c(C(F)(F)C(N)=O)c1 + [F] (fluorine atom)	529.8
N-H	Cc1cc(C(F)(F)C([NH])=O)c(C)nc1F + [H] (hydrogen atom)	482.3
C-H	Cc1[c]c(C(F)(F)C(N)=O)c(C)nc1F + [H] (hydrogen atom)	475.9
C-C	[CH3] (methyl radical) + Cc1nc(F)[c]cc1C(F)(F)C(N)=O	448.6
C-C	Cc1[c]cc(C)c(F)n1 + NC(=O)[C](F)F	429.5
C-F	Cc1cc([C](F)C(N)=O)c(C)nc1F + [F] (fluorine atom)	428.9
C-N	Cc1cc(C(F)(F)[C]=O)c(C)nc1F + [NH2] (amino radical)	426.1
C-C	Cc1cc(C(F)(F)C(N)=O)[c]nc1F + [CH3] (methyl radical)	421.8
C-H	[CH2]c1nc(F)c(C)cc1C(F)(F)C(N)=O + [H] (hydrogen atom)	379.8
C-H	[CH2]c1cc(C(F)(F)C(N)=O)c(C)nc1F + [H] (hydrogen atom)	378.1
C-C	Cc1cc([C](F)F)c(C)nc1F + N[C]=O	335.1

Cc1cc(C(F)(F)F)c(NCC=NO)[nH]1:

bond	radicals formed	bond dissociation enthalpy (kJ/mol)
C-F	Cc1cc([C](F)F)c(NCC=NO)[nH]1 + [F] (fluorine atom)	507.3
C-C	Cc1c[c]c(NCC=NO)[nH]1 + F[C](F)F	507.0
C-H	Cc1[c]c(C(F)(F)F)c(NCC=NO)[nH]1 + [H] (hydrogen atom)	504.0
C-C	[CH3] (methyl radical) + ON=CCNc1[nH][c]cc1C(F)(F)F	468.8
C-N	Cc1cc(C(F)(F)F)[c][nH]1 + [NH]CC=NO	452.5
C-H	Cc1cc(C(F)(F)F)c(NC[C]=NO)[nH]1 + [H] (hydrogen atom)	442.2
C-C	[CH2]Nc1[nH]c(C)cc1C(F)(F)F + [CH]=NO	372.3
C-H	[CH2]c1cc(C(F)(F)F)c(NCC=NO)[nH]1 + [H] (hydrogen atom)	360.9
O-H	Cc1cc(C(F)(F)F)c(NCC=N[O])[nH]1 + [H] (hydrogen atom)	352.6
N-H	Cc1cc(C(F)(F)F)c([N]CC=NO)[nH]1 + [H] (hydrogen atom)	328.2
C-H	Cc1cc(C(F)(F)F)c(N[CH]C=NO)[nH]1 + [H] (hydrogen atom)	324.0
N-H	CC1=CC(C(F)(F)F)=C(NCC=NO)[N]1 + [H] (hydrogen atom)	320.2
N-O	Cc1cc(C(F)(F)F)c(NCC=[N])[nH]1 + [OH] (hydroxyl radical)	261.8
C-N	Cc1cc(C(F)(F)F)c([NH])[nH]1 + [CH2]C=NO	199.0

Cc1cc(C(F)F)c(OC(CO)c2nccnn2)nc1S(C)(=O)=O:

bond	radicals formed	bond dissociation enthalpy (kJ/mol)
C-H	Cc1[c]c(C(F)F)c(OC(CO)c2nccnn2)nc1S(C)(=O)=O + [H] (hydrogen atom)	477.9
C-H	Cc1cc(C(F)F)c(OC(CO)c2nc[c]nn2)nc1S(C)(=O)=O + [H] (hydrogen atom)	460.7
C-O	Cc1cc(C(F)F)[c]nc1S(C)(=O)=O + [O]C(CO)c1nccnn1	454.2
C-C	Cc1c[c]c(OC(CO)c2nccnn2)nc1S(C)(=O)=O + F[CH]F	450.4
O-H	Cc1cc(C(F)F)c(OC(C[O])c2nccnn2)nc1S(C)(=O)=O + [H] (hydrogen atom)	449.9
C-C	[CH3] (methyl radical) + CS(=O)(=O)c1[c]cc(C(F)F)c(OC(CO)c2nccnn2)n1	447.9
C-H	Cc1cc(C(F)F)c(OC(CO)c2n[c]cnn2)nc1S(C)(=O)=O + [H] (hydrogen atom)	444.2
C-F	Cc1cc([CH]F)c(OC(CO)c2nccnn2)nc1S(C)(=O)=O + [F] (fluorine atom)	442.7
C-H	[CH2]S(=O)(=O)c1nc(OC(CO)c2nccnn2)c(C(F)F)cc1C + [H] (hydrogen atom)	438.5
C-C	Cc1cc(C(F)F)c(O[CH]CO)nc1S(C)(=O)=O + [c]1nccnn1	434.0
C-O	[CH2]C(Oc1nc(S(C)(=O)=O)c(C)cc1C(F)F)c1nccnn1 + [OH] (hydroxyl radical)	403.1
C-H	Cc1cc(C(F)F)c(OC([CH]O)c2nccnn2)nc1S(C)(=O)=O + [H] (hydrogen atom)	398.6
C-H	Cc1cc([C](F)F)c(OC(CO)c2nccnn2)nc1S(C)(=O)=O + [H] (hydrogen atom)	393.3
C-H	[CH2]c1cc(C(F)F)c(OC(CO)c2nccnn2)nc1S(C)(=O)=O + [H] (hydrogen atom)	384.0
C-H	Cc1cc(C(F)F)c(O[C](CO)c2nccnn2)nc1S(C)(=O)=O + [H] (hydrogen atom)	381.5
C-C	Cc1cc(C(F)F)c(O[CH]c2nccnn2)nc1S(C)(=O)=O + [CH2]O	330.1
C-S	Cc1[c]nc(OC(CO)c2nccnn2)c(C(F)F)c1 + C[S](=O)=O	325.4
C-S	Cc1cc(C(F)F)c(OC(CO)c2nccnn2)nc1[S](=O)=O + [CH3] (methyl radical)	308.8
C-O	Cc1cc(C(F)F)c([O])nc1S(C)(=O)=O + OC[CH]c1nccnn1	269.9